## Enthalpies of homolysis of c1ncc2nnsc2n1, calculated (isolated molecules, 298.15 K, from a machine-learned potential, ±0.02 eV)

| bond | radicals formed | enthalpy of homolysis (eV) |
| --- | --- | --- |
| C-H | [c]1ncc2nnsc2n1 + hydrogen atom ([H]) | 4.778 |
| C-H | [c]1ncnc2snnc12 + hydrogen atom ([H]) | 4.651 |